## Electron affinities of radicals (computed, gas phase, 298.15 K, machine-learned potential, ±0.6 kcal/mol)

radical                              anion                                 electron affinity (kcal/mol)
[NH]C(=O)c1cccc(C=CC[N+](=O)[O-])c1  [NH-]C(=O)c1cccc(C=CC[N+](=O)[O-])c1  76.7
[NH]C(=O)c1cccc(C=CCc2ccccc2)c1      [NH-]C(=O)c1cccc(C=CCc2ccccc2)c1      73.0
[NH]CC=Cc1cccc(C(N)=O)c1             [NH-]CC=Cc1cccc(C(N)=O)c1             41.4
[NH]C(=O)c1cccc(C=CCN)c1             [NH-]C(=O)c1cccc(C=CCN)c1             71.5
[NH]CC=Cc1cccc(C2CC2)c1              [NH-]CC=Cc1cccc(C2CC2)c1              27.0
[NH]CC=Cc1cccc(CO)c1                 [NH-]CC=Cc1cccc(CO)c1                 36.3
NCC=Cc1cccc(C[O])c1                  NCC=Cc1cccc(C[O-])c1                  51.7
[NH]CC=Cc1cccc(F)c1                  [NH-]CC=Cc1cccc(F)c1                  29.5
[NH]CC=Cc1cccc(O)c1                  [NH-]CC=Cc1cccc(O)c1                  29.5
NCC=Cc1cccc([O])c1                   NCC=Cc1cccc([O-])c1                   55.8
[NH]CC=Cc1cccc([N+](=O)[O-])c1       [NH-]CC=Cc1cccc([N+](=O)[O-])c1       34.9